## Heats of reaction, computed (gas phase, 298.15 K, machine-learned potential, ±4 kJ/mol)

reaction: type | reaction enthalpy (kJ/mol)
c1ccc(Cc2c[nH]c3ccccc23)cc1 + ClCl (chlorine) = Clc1[nH]c2ccccc2c1Cc1ccccc1 + Cl (hydrogen chloride): chlorination of the aromatic ring | -119.2
c1ccc(Cc2c[nH]c3ccccc23)cc1 + ClCl (chlorine) = Clc1ccc2[nH]cc(Cc3ccccc3)c2c1 + Cl (hydrogen chloride): chlorination of the aromatic ring | -123.3
c1ccc(Cc2c[nH]c3ccccc23)cc1 + C (methane) = Cc1c[nH]c2ccccc12 + Cc1ccccc1 (toluene): exchange of groups with methane | 13.0
c1ccc(Cc2c[nH]c3ccccc23)cc1 + O[N+](=O)[O-] (nitric acid) = O=[N+]([O-])c1ccc2[nH]cc(Cc3ccccc3)c2c1 + O (water): nitration of the aromatic ring with nitric acid | -136.6
c1ccc(Cc2c[nH]c3ccccc23)cc1 + ClCl (chlorine) = ClC(c1ccccc1)c1c[nH]c2ccccc12 + Cl (hydrogen chloride): chlorination of a saturated carbon | -118.7
c1ccc(Cc2c[nH]c3ccccc23)cc1 + O[N+](=O)[O-] (nitric acid) = O=[N+]([O-])c1[nH]c2ccccc2c1Cc1ccccc1 + O (water): nitration of the aromatic ring with nitric acid | -127.6
c1ccc(Oc2c[nH]c3ccccc23)cc1 + ClCl (chlorine) = Clc1ccccc1Oc1c[nH]c2ccccc12 + Cl (hydrogen chloride): chlorination of the aromatic ring | -115.9
c1ccc(Oc2c[nH]c3ccccc23)cc1 + O[N+](=O)[O-] (nitric acid) = O=[N+]([O-])c1ccccc1Oc1c[nH]c2ccccc12 + O (water): nitration of the aromatic ring with nitric acid | -104.5
c1ccc(Oc2c[nH]c3ccccc23)cc1 + ClCl (chlorine) = Clc1[nH]c2ccccc2c1Oc1ccccc1 + Cl (hydrogen chloride): chlorination of the aromatic ring | -112.8
c1ccc(Oc2c[nH]c3ccccc23)cc1 + O[N+](=O)[O-] (nitric acid) = O=[N+]([O-])c1ccc2[nH]cc(Oc3ccccc3)c2c1 + O (water): nitration of the aromatic ring with nitric acid | -132.9